Relaxed molecules, computed positions (Å). Atoms in the order of the SMILES, hydrogens last

atom x y z
C1 -4.130 1.123 -0.601
C2 -3.483 0.876 0.549
C3 -2.053 0.684 0.636
C4 -1.373 0.529 1.798
N5 -1.936 0.532 3.061
C6 0.111 0.392 1.826
O7 0.703 0.649 2.864
C8 0.868 -0.042 0.622
C9 0.405 -1.030 -0.246
C10 1.196 -1.449 -1.311
C11 2.451 -0.889 -1.539
C12 3.309 -1.357 -2.679
C13 2.907 0.097 -0.662
C14 2.135 0.507 0.413
H15 -3.592 1.205 -1.537
H16 -5.201 1.248 -0.627
H17 -4.063 0.795 1.460
H18 -1.491 0.687 -0.287
H19 -1.246 0.720 3.773
H20 -2.771 1.081 3.169
H21 -0.560 -1.485 -0.080
H22 0.831 -2.225 -1.971
H23 4.000 -2.133 -2.348
H24 2.703 -1.772 -3.482
H25 3.901 -0.539 -3.085
H26 3.880 0.543 -0.823
H27 2.499 1.255 1.103

Bonds of each atom but hydrogen, with their lengths:
C1: C2 1.342, H15 1.083, H16 1.079
C2: C1 1.342, C3 1.445, H17 1.083
C3: C2 1.445, C4 1.355, H18 1.081
C4: C3 1.355, N5 1.383, C6 1.491
N5: C4 1.383, H19 1.009, H20 1.005
C6: C4 1.491, O7 1.222, C8 1.487
O7: C6 1.222
C8: C6 1.487, C9 1.394, C14 1.397
C9: C8 1.394, C10 1.391, H21 1.080
C10: C9 1.391, C11 1.393, H22 1.082
C11: C10 1.393, C12 1.502, C13 1.396
C12: C11 1.502, H23 1.091, H24 1.088, H25 1.088
C13: C11 1.396, C14 1.386, H26 1.082
C14: C8 1.397, C13 1.386, H27 1.081

Double bonds: C1=C2, C3=C4, C6=O7
Aromatic bonds: C8:C9, C8:C14, C9:C10, C10:C11, C11:C13, C13:C14

SMILES: C=C/C=C(\N)C(=O)c1ccc(C)cc1


atom x y z
N1 -2.272 -1.021 1.394
C2 -1.465 0.070 0.882
C3 -0.257 -0.313 0.023
S4 0.892 -1.400 0.930
C5 0.448 0.916 -0.545
Si6 1.956 0.545 -1.604
H7 -2.692 -1.538 0.633
H8 -1.683 -1.672 1.900
H9 -2.108 0.722 0.287
H10 -1.109 0.664 1.726
H11 -0.597 -0.951 -0.798
H12 1.345 -0.453 1.762
H13 -0.267 1.485 -1.147
H14 0.745 1.575 0.278
H15 1.697 -0.655 -2.425
H16 3.169 0.335 -0.793
H17 2.196 1.693 -2.504

Bonds of each atom but hydrogen, with their lengths:
N1: C2 1.450, H7 1.011, H8 1.013
C2: N1 1.450, C3 1.531, H9 1.092, H10 1.092
C3: C2 1.531, S4 1.823, C5 1.526, H11 1.094
S4: C3 1.823, H12 1.339
C5: C3 1.526, Si6 1.880, H13 1.094, H14 1.095
Si6: C5 1.880, H15 1.477, H16 1.474, H17 1.478

SMILES: NC[C@H](S)C[SiH3]